# Enthalpies of isomers, computed (gas phase, 298.15 K, ±0.2 kcal/mol)

## C4H6N2O2

isomer	relative enthalpy (kcal/mol)
C=C[C@@H]1N[C@H]1[N+](=O)[O-]	0.0
C=C[C@@H]1N[C@@H]1[N+](=O)[O-]	2.6

## C8H13BO2

isomer	relative enthalpy (kcal/mol)
C=C(C)/C=C/[C@@H]1C[C@H]1B(O)O	0.0
C=C(C)/C=C/[C@@H]1C[C@@H]1B(O)O	0.9
C=C(C)/C=C\[C@@H]1C[C@H]1B(O)O	3.8
C=C(C)/C=C\[C@@H]1C[C@@H]1B(O)O	5.4